Computed forces (±0.009 eV/Å), one bond to hydrogen stretched or pressed. Atoms in the order of the SMILES, hydrogens last

molecule                      bond     relaxed length (Å)  length (Å)  force on H, away from its neighbour (eV/Å)  energy above the relaxed shape (eV)
N#Cc1ccc(/N=C/C=C/C2CCC2)cc1  C13–H26  1.086               1.412       -4.468                                      0.989